**Computed heats of reaction (gas phase, 298.15 K, ±0.8 kcal/mol)**

{"reaction": "C#Cc1nc2ccc(O)cc2[nH]1 + methane, C -> acetylene, C#C + Cc1nc2ccc(O)cc2[nH]1", "type": "exchange of groups with methane", "reaction_enthalpy_kcal_per_mol": 3.7}
{"reaction": "C#Cc1nc2ccc(O)cc2[nH]1 + nitric acid, O[N+](=O)[O-] -> C#Cc1nc2ccc(O)c([N+](=O)[O-])c2[nH]1 + water, O", "type": "nitration of the aromatic ring with nitric acid", "reaction_enthalpy_kcal_per_mol": -36.3}
{"reaction": "C#Cc1nc2ccc(OC)cc2[nH]1 + nitric acid, O[N+](=O)[O-] -> C#Cc1nc2cc([N+](=O)[O-])c(OC)cc2[nH]1 + water, O", "type": "nitration of the aromatic ring with nitric acid", "reaction_enthalpy_kcal_per_mol": -24.3}
{"reaction": "C#Cc1nc2ccc(OC)cc2[nH]1 + nitric acid, O[N+](=O)[O-] -> C#Cc1nc2ccc(OC)c([N+](=O)[O-])c2[nH]1 + water, O", "type": "nitration of the aromatic ring with nitric acid", "reaction_enthalpy_kcal_per_mol": -26.8}
{"reaction": "C#Cc1nc2ccc(S(C)(=O)=O)cc2[nH]1 + methane, C -> acetylene, C#C + Cc1nc2ccc(S(C)(=O)=O)cc2[nH]1", "type": "exchange of groups with methane", "reaction_enthalpy_kcal_per_mol": 2.7}
{"reaction": "C#Cc1nc2ccc(S(C)(=O)=O)cc2[nH]1 + chlorine, ClCl -> C#Cc1nc2ccc(S(C)(=O)=O)c(Cl)c2[nH]1 + hydrogen chloride, Cl", "type": "chlorination of the aromatic ring", "reaction_enthalpy_kcal_per_mol": -25.5}
{"reaction": "C#Cc1nc2ccc(S)cc2[nH]1 + chlorine, ClCl -> C#Cc1nc2ccc(S)c(Cl)c2[nH]1 + hydrogen chloride, Cl", "type": "chlorination of the aromatic ring", "reaction_enthalpy_kcal_per_mol": -29.7}
{"reaction": "C#Cc1nc2ccc(S)cc2[nH]1 + methane, C -> acetylene, C#C + Cc1nc2ccc(S)cc2[nH]1", "type": "exchange of groups with methane", "reaction_enthalpy_kcal_per_mol": 3.4}
{"reaction": "C#Cc1nc2ccc(SC)cc2[nH]1 + chlorine, ClCl -> C#Cc1nc2c(Cl)cc(SC)cc2[nH]1 + hydrogen chloride, Cl", "type": "chlorination of the aromatic ring", "reaction_enthalpy_kcal_per_mol": -27.9}
{"reaction": "C#Cc1nc2ccc(SC)cc2[nH]1 + methane, C -> acetylene, C#C + CSc1ccc2nc(C)[nH]c2c1", "type": "exchange of groups with methane", "reaction_enthalpy_kcal_per_mol": 3.3}
{"reaction": "C#Cc1nc2ccccc2[nH]1 + chlorine, ClCl -> C#Cc1nc2cccc(Cl)c2[nH]1 + hydrogen chloride, Cl", "type": "chlorination of the aromatic ring", "reaction_enthalpy_kcal_per_mol": -29.6}
{"reaction": "C#Cc1nc2ccccc2[nH]1 + methane, C -> acetylene, C#C + Cc1nc2ccccc2[nH]1", "type": "exchange of groups with methane", "reaction_enthalpy_kcal_per_mol": 3.5}
{"reaction": "C=Cc1ccc2nc(-c3ccccc3)[nH]c2c1 + nitric acid, O[N+](=O)[O-] -> C=Cc1ccc2nc(-c3ccccc3[N+](=O)[O-])[nH]c2c1 + water, O", "type": "nitration of the aromatic ring with nitric acid", "reaction_enthalpy_kcal_per_mol": -26.1}
{"reaction": "C=Cc1ccc2nc(-c3ccccc3)[nH]c2c1 + water, O -> OCCc1ccc2nc(-c3ccccc3)[nH]c2c1", "type": "addition of water to the C=C bond", "reaction_enthalpy_kcal_per_mol": -7.5}
{"reaction": "C=Cc1ccc2nc(Br)[nH]c2c1 + hydrogen, [H][H] -> CCc1ccc2nc(Br)[nH]c2c1", "type": "hydrogenation of the C=C bond", "reaction_enthalpy_kcal_per_mol": -28.1}
{"reaction": "C=Cc1ccc2nc(Br)[nH]c2c1 + chlorine, ClCl -> C=Cc1cc2[nH]c(Br)nc2cc1Cl + hydrogen chloride, Cl", "type": "chlorination of the aromatic ring", "reaction_enthalpy_kcal_per_mol": -27.7}